**Bonds broken and formed (calculated, isolated molecules, 298.15 K, bond dissociation enthalpies in kcal/mol, machine-learned potential, ±0.4 kcal/mol)**

CCC(Cl)CO + hydrogen chloride, Cl -> OCCl + CCCCl; broken C-C in CCC(Cl)CO 86.7, Cl-H in hydrogen chloride, Cl 103.0; formed C-Cl in OCCl 83.2, C-H in CCCCl 97.7; ΔH 189.7 - 180.9 = 8.8 kcal/mol

CCC(Cl)COC + hydrogen sulfide, S -> methanethiol, CS + COCC(C)Cl; broken C-C in CCC(Cl)COC 90.4, S-H in hydrogen sulfide, S 90.9; formed C-S in methanethiol, CS 74.4, C-H in COCC(C)Cl 102.3; ΔH 181.3 - 176.7 = 4.6 kcal/mol

CCC(Cl)Cl + hydrogen bromide, Br -> CC(Br)C(Cl)Cl + hydrogen, [H][H]; broken C-H in CCC(Cl)Cl 99.0, Br-H in hydrogen bromide, Br 87.2; formed C-Br in CC(Br)C(Cl)Cl 68.2, H-H in hydrogen, [H][H] 104.1; ΔH 186.2 - 172.3 = 13.9 kcal/mol

CCC(Cl)NC(C)=O + hydrogen bromide, Br -> CC(=O)Br + CCC(N)Cl; broken C-N in CCC(Cl)NC(C)=O 95.8, Br-H in hydrogen bromide, Br 87.2; formed C-Br in CC(=O)Br 69.3, N-H in CCC(N)Cl 104.0; ΔH 183.0 - 173.3 = 9.7 kcal/mol